# Isomers, calculated (gas phase, 298.15 K, from a machine-learned potential, ±1.1 kJ/mol)

## C14H13NO

{"isomer": "C=C/C=C/[C@@H](OC=C)c1ccc(C#N)cc1", "enthalpy_above_the_lowest_of_these_kj_per_mol": 0}
{"isomer": "C=C/C=C\\[C@@H](OC=C)c1ccc(C#N)cc1", "enthalpy_above_the_lowest_of_these_kj_per_mol": 5}

## C11H21NO3S

{"isomer": "C[C@@]12SCOCC[C@]1(CCO)CCN2CO", "enthalpy_above_the_lowest_of_these_kj_per_mol": 0}
{"isomer": "C[C@@]12SCOCC[C@@]1(CCO)CCN2CO", "enthalpy_above_the_lowest_of_these_kj_per_mol": 10}